**Bond strengths, computed (isolated molecules, 298.15 K, ±3 kJ/mol)**

CC(=O)Nc1ccc(S(C)(=O)=O)cc1

{"bond": "C-H", "radicals_formed": "CC(=O)Nc1c[c]c(S(C)(=O)=O)cc1 + hydrogen atom, [H]", "bond_dissociation_enthalpy_kj_per_mol": 478.0}
{"bond": "C-H", "radicals_formed": "CC(=O)Nc1[c]cc(S(C)(=O)=O)cc1 + hydrogen atom, [H]", "bond_dissociation_enthalpy_kj_per_mol": 474.3}
{"bond": "C-N", "radicals_formed": "CC([NH])=O + CS(=O)(=O)c1cc[c]cc1", "bond_dissociation_enthalpy_kj_per_mol": 462.5}
{"bond": "C-H", "radicals_formed": "[CH2]S(=O)(=O)c1ccc(NC(C)=O)cc1 + hydrogen atom, [H]", "bond_dissociation_enthalpy_kj_per_mol": 435.7}
{"bond": "N-H", "radicals_formed": "CC(=O)[N]c1ccc(S(C)(=O)=O)cc1 + hydrogen atom, [H]", "bond_dissociation_enthalpy_kj_per_mol": 411.4}
{"bond": "C-H", "radicals_formed": "[CH2]C(=O)Nc1ccc(S(C)(=O)=O)cc1 + hydrogen atom, [H]", "bond_dissociation_enthalpy_kj_per_mol": 410.0}
{"bond": "C-C", "radicals_formed": "methyl radical, [CH3] + CS(=O)(=O)c1ccc(N[C]=O)cc1", "bond_dissociation_enthalpy_kj_per_mol": 370.9}
{"bond": "C-N", "radicals_formed": "acetyl radical, C[C]=O + CS(=O)(=O)c1ccc([NH])cc1", "bond_dissociation_enthalpy_kj_per_mol": 354.1}
{"bond": "C-S", "radicals_formed": "CC(=O)Nc1cc[c]cc1 + C[S](=O)=O", "bond_dissociation_enthalpy_kj_per_mol": 353.1}
{"bond": "C-S", "radicals_formed": "CC(=O)Nc1ccc([S](=O)=O)cc1 + methyl radical, [CH3]", "bond_dissociation_enthalpy_kj_per_mol": 299.7}

CC(=O)Oc1ccc(-c2ccccc2)cc1

{"bond": "C-C", "radicals_formed": "CC(=O)Oc1cc[c]cc1 + phenyl radical, [c]1ccccc1", "bond_dissociation_enthalpy_kj_per_mol": 495.8}
{"bond": "C-H", "radicals_formed": "CC(=O)Oc1[c]cc(-c2ccccc2)cc1 + hydrogen atom, [H]", "bond_dissociation_enthalpy_kj_per_mol": 475.2}
{"bond": "C-H", "radicals_formed": "CC(=O)Oc1ccc(-c2cc[c]cc2)cc1 + hydrogen atom, [H]", "bond_dissociation_enthalpy_kj_per_mol": 472.6}
{"bond": "C-H", "radicals_formed": "CC(=O)Oc1c[c]c(-c2ccccc2)cc1 + hydrogen atom, [H]", "bond_dissociation_enthalpy_kj_per_mol": 471.7}
{"bond": "C-H", "radicals_formed": "CC(=O)Oc1ccc(-c2c[c]ccc2)cc1 + hydrogen atom, [H]", "bond_dissociation_enthalpy_kj_per_mol": 471.0}
{"bond": "C-H", "radicals_formed": "CC(=O)Oc1ccc(-c2[c]cccc2)cc1 + hydrogen atom, [H]", "bond_dissociation_enthalpy_kj_per_mol": 470.5}
{"bond": "C-O", "radicals_formed": "CC([O])=O + [c]1ccc(-c2ccccc2)cc1", "bond_dissociation_enthalpy_kj_per_mol": 418.9}
{"bond": "C-H", "radicals_formed": "[CH2]C(=O)Oc1ccc(-c2ccccc2)cc1 + hydrogen atom, [H]", "bond_dissociation_enthalpy_kj_per_mol": 411.9}
{"bond": "C-C", "radicals_formed": "methyl radical, [CH3] + O=[C]Oc1ccc(-c2ccccc2)cc1", "bond_dissociation_enthalpy_kj_per_mol": 388.8}
{"bond": "C-O", "radicals_formed": "acetyl radical, C[C]=O + [O]c1ccc(-c2ccccc2)cc1", "bond_dissociation_enthalpy_kj_per_mol": 310.0}